Distorted molecules, computed forces (kJ/mol/Å, ±0.9) and positions (Å). Atoms in the order of the SMILES, hydrogens last

## CC(=O)[C@H]1C(=O)OC[C@@H]1S

Energy above the relaxed shape: 45.3 kJ/mol

18
forces, positions
C -107.7 199.3 122.8 1.735 -0.877 1.754
C 0.3 -59.1 135.4 0.546 0.001 1.319
O 83.1 -63.1 -113.1 -0.122 0.659 2.111
C 56.5 -17.8 -36.8 0.230 -0.047 -0.158
C -158.7 356.7 -151.6 -0.275 -1.410 -0.650
O 138.7 -397.8 113.5 0.110 -2.454 -0.377
O 45.5 31.4 40.2 -1.284 -1.216 -1.579
C 322.6 -44.6 56.2 -1.490 0.196 -1.811
C -336.6 160.8 64.4 -0.847 0.852 -0.566
S 4.9 -39.5 -39.9 -0.421 2.599 -0.888
H 77.2 12.9 -34.7 2.600 -0.453 1.297
H 2.6 -8.4 -40.3 1.821 -0.794 2.846
H -22.3 -121.8 -53.9 1.618 -1.878 1.462
H -23.0 -17.2 30.0 1.147 0.169 -0.741
H -178.9 54.4 -15.8 -2.503 0.337 -1.959
H -44.9 -23.6 -12.3 -0.881 0.508 -2.672
H 140.0 -25.0 -93.9 -1.677 0.902 0.235
H 0.5 2.6 29.7 -0.340 2.955 0.387

## O/C=C\C=N\O

Energy above the relaxed shape: 36.2 kJ/mol

11
forces, positions
O 152.1 -13.9 101.9 1.406 0.310 1.303
C -370.5 -32.7 -297.7 0.433 1.164 1.239
C 329.6 -82.5 197.1 -0.645 1.030 0.300
C -96.5 144.2 45.4 -0.706 -0.088 -0.631
N 9.7 -159.8 -138.7 0.203 -0.977 -0.630
O -154.4 222.8 76.5 -0.102 -1.954 -1.680
H -28.6 -40.1 -55.8 1.295 -0.399 0.660
H 14.1 39.7 35.5 0.459 1.964 1.941
H -92.1 87.8 -2.3 -1.419 1.729 0.320
H 55.4 -29.8 13.0 -1.575 -0.108 -1.307
H 181.4 -135.9 25.1 0.604 -2.543 -1.641

## C/N=C(/CCl)Cc1ccco1

Energy above the relaxed shape: 343.3 kJ/mol

21
forces, positions
C -298.9 29.4 2.2 1.097 -2.385 -1.214
N 48.8 27.2 181.1 0.229 -1.341 -1.909
C -816.5 -452.0 -1175.3 0.228 -0.188 -1.302
C -119.4 -282.8 164.3 -0.848 0.849 -1.998
Cl 122.5 201.5 -98.3 -0.004 2.022 -2.862
C 895.9 113.3 1212.6 0.851 0.397 -0.387
C 83.6 -96.7 -278.9 0.121 0.456 0.956
C -145.7 411.2 193.9 -0.275 1.504 1.614
C 86.6 422.8 -29.0 -1.128 1.072 2.732
C -50.6 -671.9 -154.7 -1.046 -0.188 2.648
O 31.7 129.5 114.3 -0.381 -0.683 1.488
H 213.9 13.1 -13.7 2.073 -2.067 -1.336
H 20.9 112.1 51.4 0.901 -3.397 -1.658
H 49.6 -71.1 -66.3 0.795 -2.301 -0.144
H 100.5 -92.0 -167.3 -1.509 1.330 -1.161
H 13.1 51.0 139.1 -1.391 0.256 -2.790
H -4.0 258.9 -80.1 1.339 1.284 -0.573
H -229.6 22.7 -69.4 1.932 -0.114 -0.074
H 25.9 -92.7 -27.0 -0.138 2.582 1.427
H 32.1 -21.7 -22.8 -1.667 1.680 3.451
H -60.4 -11.9 124.1 -1.491 -1.073 3.015

## O=C(/C=C(\O)c1cccs1)CBr

Energy above the relaxed shape: 72.4 kJ/mol

19
forces, positions
O -61.2 -79.1 4.5 1.580 0.087 2.632
C -19.4 23.8 -64.2 1.629 0.836 1.645
C 38.3 -0.9 66.7 0.800 0.662 0.488
C -120.5 10.5 -219.5 -0.089 -0.377 0.430
O 370.5 87.2 510.0 -0.349 -1.306 1.280
C -3.7 66.8 -99.1 -0.969 -0.634 -0.696
C -4.0 0.8 -4.6 -1.898 -1.641 -0.781
C 2.4 -0.2 2.1 -2.607 -1.624 -2.007
C 1.8 7.4 -8.2 -2.200 -0.608 -2.827
S -9.5 -4.9 -7.2 -0.961 0.331 -2.121
C 2.8 -3.2 6.5 2.581 2.007 1.693
Br -0.4 0.0 1.2 3.821 1.958 0.201
H -5.1 -6.2 -1.1 0.893 1.343 -0.344
H -187.1 -100.7 -179.7 0.422 -0.964 2.121
H -2.4 1.0 -5.7 -2.052 -2.352 0.015
H -0.4 -0.5 0.1 -3.379 -2.329 -2.272
H -1.1 -0.8 -0.7 -2.562 -0.363 -3.811
H -0.1 1.1 -1.0 3.165 1.964 2.604
H -0.9 -2.1 0.1 2.049 2.951 1.613

## FC(F)(F)c1ccc(CC(=S)OC[SiH3])cc1

Energy above the relaxed shape: 102.2 kJ/mol

27
forces, positions
F 3.9 3.2 -6.2 1.933 -3.579 -2.729
C 2.2 -8.8 -6.2 1.828 -2.290 -3.070
F -1.7 0.4 2.9 2.917 -1.975 -3.781
F -0.8 1.3 1.0 0.782 -2.195 -3.904
C -9.9 -33.4 -1.2 1.664 -1.404 -1.873
C -2.8 1.5 8.3 2.117 -0.090 -1.918
C 0.7 0.9 -1.3 1.924 0.740 -0.821
C 4.5 3.2 -8.3 1.283 0.267 0.322
C -0.3 -0.5 2.1 1.047 1.191 1.491
C -0.9 -1.3 0.5 -0.264 1.915 1.313
S 0.4 0.5 -0.2 -0.413 3.436 0.753
O 0.4 0.5 -0.5 -1.269 1.102 1.640
C -0.5 0.0 1.7 -2.618 1.576 1.454
Si 0.4 -0.2 -0.1 -3.772 0.175 1.955
C -13.9 -31.5 9.8 0.829 -1.050 0.352
C -130.8 -378.2 16.1 1.018 -1.887 -0.741
H -0.2 -1.7 -0.7 2.621 0.278 -2.799
H -0.1 0.6 0.1 2.272 1.764 -0.853
H -0.6 -1.5 -1.0 1.842 1.928 1.562
H 0.1 -0.2 0.3 1.002 0.618 2.417
H -0.2 0.6 -1.3 -2.751 1.868 0.411
H 0.1 -0.5 -0.1 -2.768 2.475 2.054
H 0.6 -0.4 -0.1 -5.157 0.658 1.797
H -0.4 0.5 -0.4 -3.525 -0.195 3.359
H -0.2 0.0 0.3 -3.542 -0.991 1.084
H 0.9 2.3 -0.9 0.328 -1.423 1.234
H 149.1 442.6 -14.8 0.569 -3.217 -0.700

## NC(=O)[C@](N)(O)C[SiH3]

Energy above the relaxed shape: 284.3 kJ/mol

18
forces, positions
N -34.1 646.5 299.6 2.041 1.325 0.691
C -506.1 201.7 308.5 1.702 0.193 0.160
O 563.7 -476.1 -386.6 2.408 -0.571 -0.304
C 10.3 -164.6 -202.3 0.251 -0.233 0.341
N 468.0 -265.2 568.4 -0.324 0.373 1.436
O 159.0 54.1 -43.7 0.299 -1.710 0.328
C 172.3 -91.8 -476.6 -0.559 0.232 -0.796
Si -154.0 -164.3 287.1 -2.150 -0.488 -1.235
H 232.4 -308.3 -236.6 1.322 2.030 1.276
H -113.3 -79.3 5.5 2.993 1.720 0.565
H -310.8 -64.9 -11.1 -1.257 0.214 1.548
H -176.2 316.0 -225.5 0.143 -0.405 2.279
H -251.2 115.3 115.2 1.225 -1.967 -0.095
H -9.5 189.8 44.0 -0.602 1.268 -0.904
H -72.2 22.9 204.5 -0.002 -0.009 -1.843
H 8.7 -53.4 -23.2 -1.999 -1.812 -1.787
H 64.1 29.1 -158.1 -2.980 -0.678 0.150
H -51.1 92.3 -69.2 -2.899 0.260 -2.173